# Bond dissociation enthalpies (calculated, isolated molecules, 298.15 K, some bonds left out, from a machine-learned potential, ±0.5 kcal/mol)

## COC=CF

bond,radicals formed,bond dissociation enthalpy (kcal/mol)
C-F,[CH]=COC + [F],119.5
C-H,COC=[C]F + [H],113.5
C-H,CO[C]=CF + [H],109.7
C-O,C[O] + [CH]=CF,98.8
C-H,[CH2]OC=CF + [H],97.6
C-O,[CH3] + [O]C=CF,58.0

## COC=CNC(C)=O

bond,radicals formed,bond dissociation enthalpy (kcal/mol)
C-H,CO[C]=CNC(C)=O + [H],111.3
C-H,COC=[C]NC(C)=O + [H],110.9
C-N,[CH]=COC + CC([NH])=O,109.5
C-O,C[O] + [CH]=CNC(C)=O,100.3
C-H,[CH2]C(=O)NC=COC + [H],97.8
C-H,[CH2]OC=CNC(C)=O + [H],96.9
N-H,COC=C[N]C(C)=O + [H],90.0
C-C,COC=CN[C]=O + [CH3],89.2
C-N,COC=C[NH] + C[C]=O,79.3
C-O,[CH3] + CC(=O)NC=C[O],51.1

## COC=COCC(N)=O

bond,radicals formed,bond dissociation enthalpy (kcal/mol)
N-H,COC=COCC([NH])=O + [H],115.6
C-H,COC=[C]OCC(N)=O + [H],109.1
C-H,CO[C]=COCC(N)=O + [H],108.4
C-N,COC=COC[C]=O + [NH2],101.6
C-H,[CH2]OC=COCC(N)=O + [H],97.3
C-O,C[O] + [CH]=COCC(N)=O,96.8
C-O,[CH]=COC + NC(=O)C[O],95.6
C-H,COC=CO[CH]C(N)=O + [H],90.8
C-C,[CH2]OC=COC + N[C]=O,86.3
C-O,[CH3] + NC(=O)COC=C[O],55.3
C-O,COC=C[O] + [CH2]C(N)=O,52.5

## COC=COCF

bond,radicals formed,bond dissociation enthalpy (kcal/mol)
C-F,[CH2]OC=COC + [F],116.0
C-H,COC=[C]OCF + [H],109.6
C-H,CO[C]=COCF + [H],108.7
C-H,COC=CO[CH]F + [H],99.7
C-H,[CH2]OC=COCF + [H],97.7
C-O,C[O] + [CH]=COCF,97.4
C-O,[CH]=COC + [O]CF,92.7
C-O,COC=C[O] + [CH2]F,62.1
C-O,[CH3] + [O]C=COCF,55.1

## COC=C[SiH3]

bond,radicals formed,bond dissociation enthalpy (kcal/mol)
C-H,CO[C]=C[SiH3] + [H],108.8
C-H,COC=[C][SiH3] + [H],105.8
C-Si,[CH]=COC + [SiH3],101.1
C-O,C[O] + [CH]=C[SiH3],100.9
C-H,[CH2]OC=C[SiH3] + [H],98.8
Si-H,COC=C[SiH2] + [H],90.6
C-O,[CH3] + [O]C=C[SiH3],65.2

## CP(C)C=COCF

bond,radicals formed,bond dissociation enthalpy (kcal/mol)
C-F,[CH2]OC=CP(C)C + [F],115.4
C-H,CP(C)C=[C]OCF + [H],110.8
C-H,CP(C)[C]=COCF + [H],102.6
C-H,CP(C)C=CO[CH]F + [H],100.3
C-H,[CH2]P(C)C=COCF + [H],97.8
C-O,[CH]=CP(C)C + [O]CF,96.9
C-P,C[P]C + [CH]=COCF,87.7
C-P,[CH3] + C[P]C=COCF,70.8
C-O,CP(C)C=C[O] + [CH2]F,66.7

## CS(=O)COC=CCF

bond,radicals formed,bond dissociation enthalpy (kcal/mol)
C-H,CS(=O)COC=[C]CF + [H],111.6
C-H,CS(=O)CO[C]=CCF + [H],110.0
C-C,[CH]=COCS(C)=O + [CH2]F,103.8
C-H,[CH2]S(=O)COC=CCF + [H],101.4
C-H,CS(=O)[CH]OC=CCF + [H],97.3
C-F,[CH2]C=COCS(C)=O + [F],95.7
C-H,CS(=O)COC=C[CH]F + [H],84.8
C-O,[CH2]S(C)=O + [O]C=CCF,60.7
C-S,[CH3] + O=[S]COC=CCF,55.5
C-S,C[S]=O + [CH2]OC=CCF,49.2

## CSC=COCC=O

bond,radicals formed,bond dissociation enthalpy (kcal/mol)
C-H,CSC=[C]OCC=O + [H],109.1
C-H,CS[C]=COCC=O + [H],101.0
C-O,[CH]=CSC + [O]CC=O,99.9
C-H,[CH2]SC=COCC=O + [H],94.3
C-H,CSC=COC[C]=O + [H],89.9
C-H,CSC=CO[CH]C=O + [H],85.5
C-S,C[S] + [CH]=COCC=O,85.1
C-C,[CH2]OC=CSC + [CH]=O,79.9
C-S,[CH3] + O=CCOC=C[S],63.3
C-O,CSC=C[O] + [CH2]C=O,45.7